**Enthalpies of isomers (calculated, isolated molecules, 298.15 K)**

**C6H8ClNO (±0.8 kJ/mol)**

isomer: relative enthalpy (kJ/mol)
- C=C(/C=C\Cl)NC(C)=O: 0
- C=C(/C=C/Cl)NC(C)=O: 1

**C15H19N3O5S (±1.4 kJ/mol)**

- O=[N+]([O-])c1nnccc1S(=O)(=O)[C@@H]1CCC[C@@H]2[C@@H]3COCC[C@@H]3[C@H]21: 0
- O=[N+]([O-])c1nnccc1S(=O)(=O)[C@@H]1CCC[C@@H]2[C@@H]3COCC[C@H]3[C@@H]21: 0
- O=[N+]([O-])c1nnccc1S(=O)(=O)[C@@H]1CCC[C@@H]2[C@H]3COCC[C@@H]3[C@@H]21: 28
- O=[N+]([O-])c1nnccc1S(=O)(=O)[C@@H]1CCC[C@@H]2[C@@H]3COCC[C@H]3[C@H]21: 111

**C11H7N5O (±3 kJ/mol)**

- N#Cc1cnc(NC(=O)c2ccccc2)nn1: 0
- C(=C\c1ccnc2onnc12)/c1ccncn1: 89
- c1cc(Oc2nccnn2)c2ccnnc2c1: 125
- c1ncc(/N=N/c2ccc3cnoc3c2)cn1: 158
- C(=C\c1ccc2cnnnc2n1)/c1ccon1: 243
- C#Cc1cccc(/C(C=O)=N/c2nnn[nH]2)c1: 254

**C7H12O4S (±2 kJ/mol)**

- CC(=O)OCC(=O)O[C@@H](C)CS: 0
- CS[C@@H](COC(C)=O)OC(C)=O: 8
- COC(=O)COC(=S)CCCO: 111
- COC(=O)C/C=C/CS(C)(=O)=O: 116
- CC(=O)[C@@H]1C[C@H](S(C)(=O)=O)CO1: 126
- CC(=O)C[C@@H](O)/C=C/S(C)(=O)=O: 146